Computed reaction energies (gas phase, 298.15 K, from a machine-learned potential, ±3 kJ/mol)

reaction: heat of reaction (kJ/mol) | Gibbs energy of reaction (kJ/mol)
C=Cc1cccc(OC[N+](=O)[O-])c1 + 3 [H][H] → C=Cc1cccc(OCN)c1 + 2 O: -462 | -449
C=Cc1cccc(OCc2ccccc2)c1 + Cl → ClCCc1cccc(OCc2ccccc2)c1: -55 | -10